Geometry and vibrations of C=COC/C=C\Cl, C5H7ClO, computed (isolated molecules, Å, at the energy minimum)

14
C=COC/C=C\Cl
C -0.030 -0.233 -0.134
C 0.177 -1.118 -1.317
O 0.897 0.832 -0.233
H 1.034 -0.911 -1.943
H 0.132 -0.784 0.799
C 0.849 1.741 0.769
H 0.133 2.544 2.542
H -1.052 0.157 -0.111
C 0.042 1.739 1.831
H -0.695 0.976 2.018
C -0.612 -2.135 -1.639
H -0.456 -2.774 -2.492
Cl -1.999 -2.552 -0.696
H 1.581 2.518 0.606

Vibrational wavenumbers, cm⁻¹: 11, 92, 105, 241, 248, 359, 422, 596, 616, 682, 716, 780, 836, 930, 970, 989, 1037, 1048, 1090, 1205, 1252, 1261, 1335, 1358, 1414, 1451, 1507, 1678, 1688, 3007, 3047, 3183, 3194, 3212, 3239, 3277
Zero-point energy: 288 kJ/mol
Entropy at 298.15 K (vibrations below 60 cm^-1 counted as 60): 371.0 J/(mol K)
Rotational constants (GHz): 5.423, 0.921, 0.792